Geometry and vibrations, computed (gas phase, Å, at the energy minimum):

N#C[C@@H]1CCNc2ccccc21, C10H10N2

Frequencies (harmonic, cm-1): 61, 96, 169, 181, 291, 317, 348, 391, 431, 461, 505, 515, 554, 598, 644, 680, 731, 763, 784, 857, 862, 876, 915, 957, 989, 993, 1047, 1057, 1093, 1129, 1146, 1175, 1198, 1217, 1252, 1275, 1293, 1330, 1345, 1350, 1378, 1398, 1470, 1486, 1518, 1530, 1542, 1638, 1660, 2284, 2988, 3058, 3067, 3102, 3122, 3168, 3171, 3194, 3212, 3605
Zero-point energy: 475.3 kJ/mol
Entropy at 298.15 K (vibrations below 60 cm^-1 counted as 60): 402.0 J/(mol K)
Rotational constants (GHz): 1.527, 0.869, 0.632

22
C10H10N2
H -0.489 2.212 0.896
C 0.041 1.262 0.979
H -0.376 0.852 3.064
H 1.017 -1.001 2.120
H -1.675 0.410 1.945
H -0.502 -2.525 -1.710
C -0.020 0.546 -0.358
C -0.075 -1.005 2.009
N -0.495 -1.573 0.741
C 0.158 1.261 -1.541
N 2.526 1.825 1.620
H -0.169 -1.243 -3.783
C 0.108 0.637 -2.777
H 0.347 2.326 -1.480
C 1.433 1.584 1.327
H -0.296 -2.554 0.635
C -0.127 -0.736 -2.829
H 0.252 1.206 -3.683
C -0.310 -1.460 -1.665
H -0.494 -1.608 2.812
C -0.257 -0.833 -0.413
C -0.594 0.418 2.090

N#C[C@@H]1CCO[C@H](C(=O)Nc2ncn[nH]2)CC1, C10H13N5O2

Frequencies (harmonic, cm-1): 29, 34, 71, 81, 107, 127, 149, 196, 222, 258, 276, 310, 332, 353, 373, 391, 441, 514, 529, 576, 611, 621, 650, 660, 711, 739, 750, 792, 807, 844, 875, 901, 904, 918, 976, 987, 998, 1033, 1058, 1065, 1080, 1104, 1110, 1142, 1180, 1201, 1218, 1226, 1237, 1269, 1294, 1307, 1310, 1318, 1345, 1366, 1368, 1385, 1401, 1411, 1426, 1428, 1475, 1491, 1497, 1508, 1519, 1565, 1643, 1743, 2288, 3033, 3048, 3050, 3051, 3064, 3067, 3101, 3102, 3105, 3118, 3277, 3619, 3645
Zero-point energy: 636.5 kJ/mol
Entropy at 298.15 K (vibrations below 60 cm^-1 counted as 60): 509.5 J/(mol K)
Rotational constants (GHz): 1.090, 0.228, 0.224

30
C10H13N5O2
N 1.699 0.722 -0.854
C 0.664 -0.003 -1.355
C -1.960 -2.136 0.539
H 0.694 0.353 2.409
C 3.566 3.332 -2.055
H -2.791 -2.108 2.518
O 0.183 0.186 -2.459
N 3.319 2.460 -1.037
H -0.560 0.681 1.216
N 1.989 2.170 -2.754
H -2.898 -2.545 0.164
C -1.352 -1.232 -0.530
H 1.259 1.799 -3.339
C -0.048 -0.115 1.765
H 2.055 0.481 0.057
O 0.684 -0.964 0.881
C -3.161 -0.284 1.623
H -1.819 -0.246 -0.500
H -1.566 -1.624 -1.523
N 2.794 3.204 -3.114
N -3.839 0.630 1.417
H 4.337 4.080 -2.008
C -1.010 -0.927 2.612
H 0.616 -2.035 -0.796
C 2.323 1.755 -1.526
H -1.321 -0.330 3.470
H -0.467 -1.794 2.990
C -2.256 -1.416 1.865
C 0.165 -1.110 -0.428
H -1.300 -2.980 0.750

N#C[C@@H]1CCO[C@@H]1N(C(=O)OCCN)C(=O)[C@@H]1CNCN1, C12H19N5O4

Frequencies (harmonic, cm-1): 19, 38, 42, 60, 76, 82, 100, 104, 108, 139, 155, 166, 192, 205, 244, 272, 294, 298, 321, 329, 336, 356, 406, 420, 453, 509, 532, 545, 572, 665, 673, 684, 708, 751, 776, 794, 814, 837, 855, 859, 895, 895, 904, 918, 926, 948, 965, 978, 1000, 1006, 1040, 1044, 1063, 1076, 1103, 1112, 1120, 1126, 1141, 1144, 1153, 1198, 1211, 1222, 1241, 1257, 1262, 1279, 1293, 1310, 1310, 1316, 1329, 1338, 1355, 1360, 1374, 1375, 1382, 1401, 1409, 1442, 1466, 1470, 1492, 1497, 1499, 1504, 1514, 1521, 1528, 1665, 1741, 1804, 2295, 3020, 3026, 3053, 3074, 3074, 3083, 3096, 3100, 3129, 3130, 3133, 3135, 3145, 3158, 3165, 3493, 3501, 3507, 3584
Zero-point energy: 877.0 kJ/mol
Entropy at 298.15 K (vibrations below 60 cm^-1 counted as 60): 611.4 J/(mol K)
Rotational constants (GHz): 0.523, 0.234, 0.204

40
C12H19N5O4
H 0.127 -1.476 -2.509
N -1.236 -0.603 -3.870
O -1.346 -0.790 1.978
O 1.098 -0.025 1.208
C -1.356 1.547 1.499
H 2.333 -2.492 1.305
N 0.166 1.275 -4.189
C 2.441 -1.809 2.152
O -2.335 0.264 -1.589
C 2.426 -0.386 1.646
N -0.632 -0.245 -0.193
N 1.415 -1.973 3.179
H 3.420 -1.987 2.597
H 3.126 -0.240 0.828
C -1.511 -0.077 3.204
C 0.681 0.590 -3.011
C -0.926 1.303 2.951
C -0.559 0.217 -4.881
H 1.487 -2.892 3.594
H 0.156 1.277 3.032
O 1.458 -1.075 -0.745
H -0.987 -0.630 3.978
H -1.270 0.615 -5.599
H -2.518 0.016 0.495
H -0.499 1.980 -3.891
C -1.519 0.109 0.908
C -0.457 2.387 0.719
C 0.728 -0.508 0.023
H 2.629 0.311 2.454
C -1.202 -0.160 -1.481
H -2.574 -0.015 3.454
C -0.378 -0.534 -2.689
H -2.118 -0.165 -3.630
H 0.842 1.289 -2.193
H 0.500 -1.920 2.744
H -2.338 2.019 1.479
N 0.248 3.036 0.072
H 0.169 -0.401 -5.408
H 1.630 0.112 -3.246
H -1.322 2.057 3.627

N#C[C@@H]1CCO[C@@H]2CCCCC[C@@H]12, C11H17NO

Frequencies (harmonic, cm-1): 64, 88, 126, 140, 212, 236, 289, 298, 328, 343, 372, 389, 416, 457, 496, 533, 547, 594, 607, 793, 802, 842, 846, 883, 897, 913, 949, 965, 1001, 1024, 1027, 1054, 1090, 1102, 1113, 1130, 1150, 1155, 1176, 1192, 1217, 1235, 1256, 1280, 1285, 1298, 1312, 1330, 1338, 1364, 1369, 1385, 1388, 1393, 1397, 1403, 1405, 1413, 1424, 1481, 1487, 1492, 1494, 1502, 1506, 1507, 2288, 2941, 2979, 3014, 3016, 3023, 3024, 3034, 3040, 3044, 3054, 3067, 3072, 3074, 3080, 3094, 3106, 3114
Zero-point energy: 703.8 kJ/mol
Entropy at 298.15 K (vibrations below 60 cm^-1 counted as 60): 438.9 J/(mol K)
Rotational constants (GHz): 1.073, 0.719, 0.467

30
C11H17NO
C -1.179 0.170 2.648
H -1.559 1.539 -1.465
H 0.307 -1.116 0.159
H -1.136 1.244 2.874
C -1.401 -0.542 -1.927
H 0.617 -0.240 3.762
H -2.267 -0.660 -2.579
O -1.719 -0.017 1.356
C 0.460 -0.042 0.302
H -0.776 1.664 0.662
C -0.918 0.614 0.361
C 1.175 -0.345 -2.118
C 1.316 0.492 -0.848
H -1.873 -0.297 3.344
N 3.449 -1.066 1.758
H 1.387 -1.386 -1.859
H -0.180 -0.962 -3.647
C -1.708 0.589 -0.945
H -0.303 0.735 -3.241
H 1.061 1.538 -1.048
H 0.137 -1.521 2.648
H 1.280 1.197 1.863
C 1.118 0.129 1.682
H -2.757 0.558 -0.652
H -1.290 -1.492 -1.398
C 0.204 -0.440 2.773
H 2.366 0.482 -0.550
C -0.183 -0.263 -2.808
C 2.428 -0.524 1.726
H 1.944 -0.043 -2.831

N#C[C@@H]1CCO[C@@H]2CCCCN[C@@]12/C=N/c1ccncc1, C16H20N4O

Frequencies (harmonic, cm-1): 26, 40, 50, 85, 99, 108, 131, 143, 154, 199, 239, 248, 259, 280, 332, 335, 349, 352, 391, 397, 408, 436, 464, 480, 508, 539, 551, 571, 591, 622, 658, 675, 704, 752, 788, 794, 839, 846, 876, 879, 888, 895, 911, 953, 967, 978, 981, 1004, 1006, 1010, 1026, 1044, 1056, 1081, 1089, 1105, 1108, 1121, 1140, 1151, 1176, 1188, 1216, 1226, 1232, 1240, 1252, 1260, 1268, 1287, 1292, 1314, 1320, 1342, 1354, 1356, 1373, 1377, 1390, 1395, 1403, 1408, 1416, 1424, 1444, 1482, 1492, 1496, 1503, 1507, 1513, 1521, 1526, 1606, 1636, 1709, 2289, 2898, 2969, 3015, 3030, 3031, 3038, 3044, 3051, 3061, 3069, 3079, 3091, 3100, 3113, 3118, 3173, 3175, 3191, 3207, 3540
Zero-point energy: 908.8 kJ/mol
Entropy at 298.15 K (vibrations below 60 cm^-1 counted as 60): 569.0 J/(mol K)
Rotational constants (GHz): 0.430, 0.240, 0.213

41
C16H20N4O
H -2.532 -0.726 2.351
H -2.838 -0.896 -2.476
H -1.697 3.104 1.899
C -1.641 0.634 1.026
H 2.157 -2.405 1.694
H 2.969 0.506 -1.350
N -1.756 0.505 -1.455
N 1.141 -0.281 0.500
C -1.908 -0.879 -1.908
C -1.954 -1.975 -0.841
O -0.966 1.190 2.134
C 2.785 -2.002 0.913
C 4.010 -2.575 0.606
C -0.738 2.576 2.001
C 0.146 2.865 0.806
N 1.034 2.714 -2.518
H 0.311 3.937 0.700
C -0.529 2.319 -0.452
C -2.762 -1.607 0.399
H -1.034 -1.303 1.650
H -3.086 -2.524 0.892
H -2.664 0.918 -1.291
C 3.229 -0.380 -0.788
H -0.941 -2.244 -0.530
C 2.374 -0.887 0.188
H -1.115 -1.109 -2.621
C -1.971 -0.794 1.418
H -2.371 -2.867 -1.314
H -2.587 1.188 0.879
H -3.676 -1.077 0.111
H 1.112 2.381 0.945
H -1.474 2.848 -0.612
H -0.265 2.897 2.925
C 4.442 -1.025 -1.001
H 4.348 -3.451 1.145
H 5.128 -0.648 -1.749
C -0.890 0.808 -0.322
N 4.842 -2.108 -0.332
C 0.309 2.545 -1.633
H 0.666 -0.198 -1.511
C 0.390 0.028 -0.476

N#C[C@@H]1CCO[C@@H]2CCCCN[C@]12/C=N\c1ccncc1, C16H20N4O

Frequencies (harmonic, cm-1): 36, 58, 71, 83, 106, 123, 136, 162, 166, 192, 217, 229, 291, 306, 316, 329, 341, 384, 392, 398, 418, 430, 479, 502, 536, 548, 573, 581, 618, 668, 676, 683, 735, 746, 769, 792, 807, 856, 862, 872, 882, 890, 915, 927, 957, 978, 982, 1004, 1004, 1006, 1023, 1033, 1039, 1082, 1084, 1094, 1108, 1121, 1126, 1146, 1168, 1183, 1218, 1223, 1226, 1246, 1247, 1254, 1270, 1288, 1310, 1315, 1327, 1348, 1359, 1370, 1374, 1388, 1393, 1400, 1406, 1412, 1421, 1445, 1450, 1476, 1483, 1491, 1504, 1509, 1511, 1522, 1531, 1597, 1633, 1739, 2289, 2946, 2976, 3002, 3033, 3039, 3046, 3052, 3054, 3066, 3081, 3090, 3098, 3112, 3117, 3129, 3171, 3175, 3200, 3218, 3538
Zero-point energy: 911.3 kJ/mol
Entropy at 298.15 K (vibrations below 60 cm^-1 counted as 60): 561.7 J/(mol K)
Rotational constants (GHz): 0.516, 0.272, 0.214

41
C16H20N4O
H 1.573 1.795 0.636
C 0.654 -0.665 0.214
H -0.827 -2.523 1.688
H -0.638 -1.362 -3.132
H -1.422 0.601 2.450
C 1.521 -0.231 -0.972
H 1.824 -2.488 0.187
C -1.561 2.311 -3.316
H 2.583 -0.435 -0.814
C -0.009 0.635 -2.602
C 0.238 1.983 2.334
C -1.125 1.468 1.862
C 0.767 -2.222 0.281
O 0.861 -0.681 2.680
H -1.157 -0.663 -0.678
H 2.342 1.617 2.194
N -2.420 1.420 -3.818
H -1.852 3.350 -3.398
C -0.874 -0.308 -3.155
H 0.365 -3.834 1.657
H -2.183 1.124 0.025
C -1.160 1.069 0.394
N -0.510 -3.363 -1.701
H 0.297 3.062 2.178
C 0.235 -2.752 1.615
H 0.311 2.751 -2.351
H 2.423 -0.524 1.375
N -0.745 -0.320 0.180
H 0.580 -2.384 3.714
C -0.353 1.981 -2.719
H 0.328 1.816 3.406
N 1.250 0.288 -2.096
H -2.744 -0.582 -4.157
C 1.393 -0.154 1.486
C -2.054 0.138 -3.736
H -1.871 2.247 2.031
C 1.444 1.361 1.630
H -0.580 1.784 -0.201
C 0.066 -2.857 -0.835
C 0.984 -2.088 2.749
H 2.047 -2.365 2.717